# Proton affinities, computed (isolated molecules, 298.15 K, ±1.8 kJ/mol)

## C=CCN1CCCO1

ion formed: atom; proton affinity (kJ/mol)
C=CC[NH+]1CCCO1: N; 937.4
C=CCN1CCC[OH+]1: O; 832.7

## COCCF

C[OH+]CCF: O; 797.9

## C=CC(=O)CCN

C=CC(=O)CC[NH3+]: N; 945.1

## CC(=S)C#N

CC(=S)C#[NH+]: N; 764.5
CC(=[SH+])C#N: S; 749.9